Calculated forces (±0.00018 hartree/bohr), one bond to hydrogen stretched or pressed. Atoms in the order of the SMILES, hydrogens last

molecule	bond	relaxed length (bohr)	length (bohr)	force on H, away from its neighbour (hartree/bohr)	energy above the relaxed shape (hartree)
CC#CCN(C)/C=C/Br	C4–H13	2.061	1.896	0.0712	0.0054